Computed tautomeric equilibria (isolated molecules, 298.15 K, ±0.02 eV)

tautomer A: tautomer B, ΔH (A to B) (eV), ΔG (A to B) (eV)
- O=[N+]([O-])CCCCC1CC1: [O-][N+](O)=CCCCC1CC1, 0.512, 0.495
- O=[N+]([O-])CCCCCc1ccccc1: [O-][N+](O)=CCCCCc1ccccc1, 0.514, 0.484
- O=[N+]([O-])CCCCCl: [O-][N+](O)=CCCCCl, 0.499, 0.486
- [N-]=[N+]=NC(=O)CCCCC=O: [N-]=[N+]=NC(O)=CCCCC=O, 0.700, 0.746
- [N-]=[N+]=NC(=O)CCCCC=O: [N-]=[N+]=NC(=O)CCCC=CO, 0.231, 0.285
- [N-]=[N+]=NC(=O)CCCCC=O: [N-]=[N+]=NC(O)=CCCC=CO, 1.227, 1.231
- C#CCCCCCC(C)=O: C#CCCCCCC(=C)O, 0.527, 0.546
- C#CCCCCCC(C)=O: C#CCCCCC=C(C)O, 0.494, 0.519
- C#CCCCCNC(C)=O: C#CCCCCNC(=C)O, 1.064, 1.108
- C#CCCCCNC(C)=O: C#CCCCCN=C(C)O, 0.584, 0.603
- C=C(C)CCCC(N)=O: C=C(C)CCCC(=N)O, 0.528, 0.522
- C=C(C)CCCC(N)=O: C=C(C)CCC=C(N)O, 1.006, 1.019
- C=CCCCC=O: C=CCCC=CO, 0.398, 0.387
- C=CCCCCC=O: C=CCCCC=CO, 0.286, 0.326
- C=CCCCCCC(C)=O: C=CCCCCCC(=C)O, 0.536, 0.567
- C=CCCCCCC(C)=O: C=CCCCCC=C(C)O, 0.453, 0.481
- CC#CCCCC=O: CC#CCCC=CO, 0.333, 0.348
- CC#CCCC[N+](=O)[O-]: CC#CCCC=[N+]([O-])O, 0.517, 0.502